**Bond strengths of CC(C)c1c[nH]c(O)n1 (computed, gas phase, 298.15 K, from a machine-learned potential, ±0.02 eV)**

bond: radicals formed | bond dissociation enthalpy (eV)
- C-H: CC(C)c1[c][nH]c(O)n1 + hydrogen atom ([H]) | 5.239
- C-O: CC(C)c1c[nH][c]n1 + hydroxyl radical ([OH]) | 5.156
- C-C: isopropyl radical (C[CH]C) + Oc1n[c]c[nH]1 | 4.693
- C-H: [CH2]C(C)c1c[nH]c(O)n1 + hydrogen atom ([H]) | 4.417
- C-H: C[C](C)c1c[nH]c(O)n1 + hydrogen atom ([H]) | 3.715
- N-H: CC(C)C1=C[N]C(O)=N1 + hydrogen atom ([H]) | 3.712
- C-C: methyl radical ([CH3]) + C[CH]c1c[nH]c(O)n1 | 3.335
- O-H: CC(C)c1c[nH]c([O])n1 + hydrogen atom ([H]) | 3.320